**Calculated conformers of C=C[C@@H](S/C=C\c1ccc(F)cc1)C(C)=O (gas phase, atoms numbered as in the SMILES, hydrogens last, machine-learned potential, ±0.4 kJ/mol)**

conformer: shape | relative energy (kJ/mol)
- 1: C1-C2-C3-S4 123°; C2-C3-S4-C5 180°; C3-S4-C5-C6 -162°; C5-C6-C7-C8 152°; C2-C3-C14-C15 -44° | 0.00
- 2: C1-C2-C3-S4 112°; C2-C3-S4-C5 69°; C3-S4-C5-C6 170°; C5-C6-C7-C8 -156°; C2-C3-C14-C15 154° | 0.41
- 3: C1-C2-C3-S4 14°; C2-C3-S4-C5 68°; C3-S4-C5-C6 162°; C5-C6-C7-C8 -154°; C2-C3-C14-C15 158° | 1.31
- 4: C1-C2-C3-S4 13°; C2-C3-S4-C5 69°; C3-S4-C5-C6 162°; C5-C6-C7-C8 -156°; C2-C3-C14-C15 163° | 1.51
- 5: C1-C2-C3-S4 109°; C2-C3-S4-C5 63°; C3-S4-C5-C6 98°; C5-C6-C7-C8 -132°; C2-C3-C14-C15 156° | 7.08